## Conformers (computed, isolated molecules, atoms numbered as in the SMILES, hydrogens last, ±0.1 kcal/mol)

### C[P@](CF)c1cncc([Si](C)(C)C)c1

conformer	shape	ΔE (kcal/mol)
1	C1-P2-C3-F4 -48°; C1-P2-C5-C6 -136°; C8-C9-Si10-C11 7°	0.00
2	C1-P2-C3-F4 -48°; C1-P2-C5-C6 41°; C8-C9-Si10-C11 -117°	0.56
3	C1-P2-C3-F4 -48°; C1-P2-C5-C6 41°; C8-C9-Si10-C11 174°	0.65
4	C1-P2-C3-F4 -47°; C1-P2-C5-C6 42°; C8-C9-Si10-C11 -51°	0.66
5	C1-P2-C3-F4 72°; C1-P2-C5-C6 -140°; C8-C9-Si10-C11 -112°	1.97

### C[P@](CN(CN)CBr)c1ccccc1/C=N\O

conformer	shape	ΔE (kcal/mol)
1	C1-P2-C3-N4 -51°; P2-C3-N4-C5 117°; C3-N4-C5-N6 -173°; N4-C5-N6-H25 -72°; C3-N4-C7-Br8 -74°	0.00
2	C1-P2-C3-N4 -55°; P2-C3-N4-C5 -104°; C3-N4-C5-N6 154°; N4-C5-N6-H25 160°; C3-N4-C7-Br8 69°	0.62
3	C1-P2-C3-N4 89°; P2-C3-N4-C5 76°; C3-N4-C5-N6 -165°; N4-C5-N6-H25 81°; C3-N4-C7-Br8 -64°	5.40
4	C1-P2-C3-N4 179°; P2-C3-N4-C5 136°; C3-N4-C5-N6 -88°; N4-C5-N6-H25 171°; C3-N4-C7-Br8 -71°	6.43

### C[P@](CN)[C@](C)(CF)[C@@]1(N)C[C@H](NS(=O)(=O)c2csnn2)C1

conformer	shape	ΔE (kcal/mol)
1	C1-P2-C3-N4 79°; P2-C3-N4-H28 54°; C1-P2-C5-C6 70°; P2-C5-C7-F8 -172°; P2-C5-C9-N10 -167°; hydrogen bond N13-H···N10 2.25 Å	0.00
2	C1-P2-C3-N4 80°; P2-C3-N4-H28 -67°; C1-P2-C5-C6 -179°; P2-C5-C7-F8 -177°; P2-C5-C9-N10 -42°; hydrogen bond N13-H···N10 2.25 Å	0.36
3	C1-P2-C3-N4 164°; P2-C3-N4-H28 -57°; C1-P2-C5-C6 142°; P2-C5-C7-F8 176°; P2-C5-C9-N10 56°; hydrogen bond N13-H···N10 2.27 Å	0.54
4	C1-P2-C3-N4 68°; P2-C3-N4-H28 65°; C1-P2-C5-C6 148°; P2-C5-C7-F8 -77°; P2-C5-C9-N10 169°; hydrogen bond N13-H···N10 2.27 Å	2.12
5	C1-P2-C3-N4 -53°; P2-C3-N4-H28 67°; C1-P2-C5-C6 147°; P2-C5-C7-F8 -72°; P2-C5-C9-N10 -68°; hydrogen bond N13-H···N10 2.23 Å	3.11

### C[P@](CN)[C@](C)(CF)[C@@]1(N)C[C@@H](NS(=O)(=O)c2csnn2)C1

conformer	shape	ΔE (kcal/mol)
1	C1-P2-C3-N4 164°; P2-C3-N4-H28 -59°; C1-P2-C5-C6 141°; P2-C5-C7-F8 61°; P2-C5-C9-N10 55°	0.00
2	C1-P2-C3-N4 -52°; P2-C3-N4-H28 67°; C1-P2-C5-C6 143°; P2-C5-C7-F8 -69°; P2-C5-C9-N10 49°	0.31
3	C1-P2-C3-N4 165°; P2-C3-N4-H28 -57°; C1-P2-C5-C6 142°; P2-C5-C7-F8 63°; P2-C5-C9-N10 58°	1.88
4	C1-P2-C3-N4 75°; P2-C3-N4-H28 -177°; C1-P2-C5-C6 -178°; P2-C5-C7-F8 76°; P2-C5-C9-N10 -44°	2.39
5	C1-P2-C3-N4 77°; P2-C3-N4-H28 64°; C1-P2-C5-C6 69°; P2-C5-C7-F8 81°; P2-C5-C9-N10 -168°	2.97

### C[P@](CN)[C@@](C)(CF)[C@@]1(N)C[C@@H](NS(=O)(=O)c2csnn2)C1

conformer	shape	ΔE (kcal/mol)
1	C1-P2-C3-N4 77°; P2-C3-N4-H28 72°; C1-P2-C5-C6 -47°; P2-C5-C7-F8 75°; P2-C5-C9-N10 -171°	0.00
2	C1-P2-C3-N4 75°; P2-C3-N4-H28 -177°; C1-P2-C5-C6 -49°; P2-C5-C7-F8 -166°; P2-C5-C9-N10 63°	1.55
3	C1-P2-C3-N4 -175°; P2-C3-N4-H28 -58°; C1-P2-C5-C6 66°; P2-C5-C7-F8 66°; P2-C5-C9-N10 -41°	2.49
4	C1-P2-C3-N4 -38°; P2-C3-N4-H28 153°; C1-P2-C5-C6 -49°; P2-C5-C7-F8 71°; P2-C5-C9-N10 65°	3.13
5	C1-P2-C3-N4 76°; P2-C3-N4-H28 -63°; C1-P2-C5-C6 -45°; P2-C5-C7-F8 180°; P2-C5-C9-N10 -63°	3.17

### C[P@](CN)[C@@](C)(O)Cc1ncco1

conformer	shape	ΔE (kcal/mol)
1	C1-P2-C3-N4 75°; P2-C3-N4-H19 67°; C1-P2-C5-C6 -64°; P2-C5-O7-H24 168°; P2-C5-C8-C9 179°; hydrogen bond O7-H···N10 2.03 Å	0.00
2	C1-P2-C3-N4 69°; P2-C3-N4-H19 53°; C1-P2-C5-C6 -65°; P2-C5-O7-H24 86°; P2-C5-C8-C9 -70°; hydrogen bond O7-H···N10 2.01 Å	0.12
3	C1-P2-C3-N4 81°; P2-C3-N4-H19 62°; C1-P2-C5-C6 58°; P2-C5-O7-H24 73°; P2-C5-C8-C9 -55°; hydrogen bond O7-H···N10 2.07 Å	0.30
4	C1-P2-C3-N4 75°; P2-C3-N4-H19 -65°; C1-P2-C5-C6 -64°; P2-C5-O7-H24 169°; P2-C5-C8-C9 -179°; hydrogen bond O7-H···N10 2.01 Å	0.31
5	C1-P2-C3-N4 80°; P2-C3-N4-H19 55°; C1-P2-C5-C6 54°; P2-C5-O7-H24 74°; P2-C5-C8-C9 -55°; hydrogen bond O7-H···N10 2.04 Å	0.76